Interaction energies, computed (gas phase, molecules kept rigid in the shapes that they have in contact, zero with the same shapes far apart, ±0.1 kcal/mol):

C=NCS and C1CCOC1, S···O

distance (Å): interaction energy (kcal/mol)
- 3.00: -4.2
- 3.20: -5.5
- 3.40: -5.8
- 3.60: -5.6
- 3.80: -5.1
- 4.10: -4.3
- 4.40: -3.5
- 4.90: -2.4
- 5.40: -1.7
- 6.40: -0.8
- 7.40: -0.4
- 9.40: -0.1

Br and C=O, Br···O

- 2.91: -1.6
- 3.11: -4.4
- 3.31: -5.0
- 3.51: -4.7
- 3.71: -4.0
- 4.01: -3.0
- 4.31: -2.1
- 4.81: -1.2
- 5.31: -0.7
- 6.31: -0.3
- 7.31: -0.1
- 9.31: 0.0

C=C/C=C/C and Cc1ccccc1, C···C

- 2.96: -2.0
- 3.16: -3.9
- 3.36: -4.4
- 3.56: -4.1
- 3.76: -3.6
- 4.06: -2.8
- 4.36: -2.1
- 4.86: -1.2
- 5.36: -0.7
- 6.36: -0.3
- 7.36: -0.1
- 9.36: 0.0

CC(=N)S and Cl, N···H

- 1.28: -4.0
- 1.48: -9.8
- 1.68: -11.0
- 1.88: -10.3
- 2.08: -8.9
- 2.38: -6.7
- 2.68: -4.9
- 3.18: -2.7
- 3.68: -1.6
- 4.68: -0.6
- 5.68: -0.3
- 7.68: -0.1

NC(=O)NCl and FC(F)F, O···C

- 2.70: -2.3
- 2.90: -5.5
- 3.10: -6.2
- 3.30: -5.8
- 3.50: -5.1
- 3.80: -3.9
- 4.10: -2.9
- 4.60: -1.8
- 5.10: -1.2
- 6.10: -0.6
- 7.10: -0.3
- 9.10: -0.1

CCCCO and COC=O, H···O

- 1.55: -1.3
- 1.75: -5.0
- 1.95: -5.9
- 2.15: -5.5
- 2.35: -4.7
- 2.65: -3.5
- 2.95: -2.5
- 3.45: -1.5
- 3.95: -0.9
- 4.95: -0.4
- 5.95: -0.2
- 7.95: -0.1